**Electron affinities of radicals, computed (isolated molecules, 298.15 K, machine-learned potential, ±2 kJ/mol)**

| radical | anion | electron affinity (kJ/mol) |
| --- | --- | --- |
| [C]#CCOC(=O)CC(=O)O | [C-]#CCOC(=O)CC(=O)O | 360.9 |
| C#CCOC(=O)[CH]C(=O)O | C#CCOC(=O)[CH-]C(=O)O | 314.7 |
| C#CCOC(=O)CC([O])=O | C#CCOC(=O)CC(=O)[O-] | 376.6 |